## Deprotonation enthalpies of CCCC(O)CBr (computed, gas phase, 298.15 K, machine-learned potential, ±0.4 kcal/mol)

ion formed	atom	deprotonation enthalpy (kcal/mol)
CCCC([O-])CBr	O	362.2